Calculated conformers (gas phase, atoms numbered as in the SMILES, hydrogens last, machine-learned potential, ±0.4 kJ/mol):

CC[C@H](CN)[C@]12CC[C@@H]1COCN2:

conformer,shape,relative energy (kJ/mol)
1,C1-C2-C3-C4 -78°; C2-C3-C4-N5 144°; C3-C4-N5-H22 173°; C2-C3-C6-C7 -79°,0.0
2,C1-C2-C3-C4 -54°; C2-C3-C4-N5 -59°; C3-C4-N5-H22 167°; C2-C3-C6-C7 47°,1.6
3,C1-C2-C3-C4 -155°; C2-C3-C4-N5 143°; C3-C4-N5-H22 -170°; C2-C3-C6-C7 47°; C3 on C6 axial; C7 on C6 equatorial; C8 on C9 equatorial; hydrogen bond N5-H···N13 2.24 Å,4.3
4,C1-C2-C3-C4 -86°; C2-C3-C4-N5 157°; C3-C4-N5-H22 80°; C2-C3-C6-C7 -70°; hydrogen bond N5-H···O11 2.22 Å,7.3
5,C1-C2-C3-C4 -70°; C2-C3-C4-N5 149°; C3-C4-N5-H22 -68°; C2-C3-C6-C7 56°; C3 on C6 axial; C7 on C6 equatorial; C8 on C9 equatorial; hydrogen bond N13-H···N5 2.19 Å,7.7

CC[C@H](CN)[C@@]12CC[C@H]1COCN2:

conformer,shape,relative energy (kJ/mol)
1,C1-C2-C3-C4 -59°; C2-C3-C4-N5 -51°; C3-C4-N5-H22 -178°; C2-C3-C6-C7 70°; C3 on C6 axial; C7 on C6 equatorial; C8 on C9 equatorial,0.0
2,C1-C2-C3-C4 -104°; C2-C3-C4-N5 61°; C3-C4-N5-H22 175°; C2-C3-C6-C7 73°,3.1
3,C1-C2-C3-C4 -54°; C2-C3-C4-N5 -51°; C3-C4-N5-H22 168°; C2-C3-C6-C7 -139°; C3 on C6 axial; C7 on C6 equatorial; C8 on C9 equatorial; hydrogen bond N5-H···N13 2.27 Å,3.7
4,C1-C2-C3-C4 69°; C2-C3-C4-N5 51°; C3-C4-N5-H22 178°; C2-C3-C6-C7 86°; C3 on C6 axial; C7 on C6 equatorial; C8 on C9 equatorial,7.1
5,C1-C2-C3-C4 50°; C2-C3-C4-N5 58°; C3-C4-N5-H22 -60°; C2-C3-C6-C7 -158°,7.7

CC[C@H](CN)[C@@]12CC[C@@H]1COCN2:

conformer,shape,relative energy (kJ/mol)
1,C1-C2-C3-C4 -59°; C2-C3-C4-N5 -49°; C3-C4-N5-H22 76°; C2-C3-C6-C7 -160°; hydrogen bond N13-H···N5 2.11 Å,0.0
2,C1-C2-C3-C4 -167°; C2-C3-C4-N5 69°; C3-C4-N5-H22 -170°; C2-C3-C6-C7 -172°,1.2
3,C1-C2-C3-C4 67°; C2-C3-C4-N5 61°; C3-C4-N5-H22 -74°; C2-C3-C6-C7 83°,1.4
4,C1-C2-C3-C4 -54°; C2-C3-C4-N5 174°; C3-C4-N5-H22 81°; C2-C3-C6-C7 -31°; hydrogen bond N5-H···O11 2.14 Å; hydrogen bond N13-H···N5 2.17 Å,3.8
5,C1-C2-C3-C4 -58°; C2-C3-C4-N5 -164°; C3-C4-N5-H22 -58°; C2-C3-C6-C7 -154°,5.7

CC[C@](CNC(C)=O)(NCO)C1CCCC1:

conformer,shape,relative energy (kJ/mol)
1,C1-C2-C3-C4 -65°; C2-C3-C4-N5 -175°; C3-C4-N5-C6 97°; C4-N5-C6-C7 179°; C2-C3-N9-C10 38°; hydrogen bond O11-H···O8 1.86 Å,0.0
2,C1-C2-C3-C4 66°; C2-C3-C4-N5 178°; C3-C4-N5-C6 -105°; C4-N5-C6-C7 180°; C2-C3-N9-C10 -175°; hydrogen bond N5-H···O11 2.00 Å,7.3
3,C1-C2-C3-C4 -57°; C2-C3-C4-N5 -50°; C3-C4-N5-C6 -98°; C4-N5-C6-C7 178°; C2-C3-N9-C10 -162°; hydrogen bond O11-H···O8 1.82 Å,10.4
4,C1-C2-C3-C4 179°; C2-C3-C4-N5 -180°; C3-C4-N5-C6 124°; C4-N5-C6-C7 174°; C2-C3-N9-C10 63°; hydrogen bond O11-H···O8 1.86 Å,20.5
5,C1-C2-C3-C4 83°; C2-C3-C4-N5 -37°; C3-C4-N5-C6 -81°; C4-N5-C6-C7 -175°; C2-C3-N9-C10 -54°; hydrogen bond N9-H···O8 2.06 Å,25.1

CC[C@](CO)(N1CCC[C@H]1OC)P(C)C:

conformer,shape,relative energy (kJ/mol)
1,C1-C2-C3-C4 155°; C2-C3-C4-O5 168°; C3-C4-O5-H23 44°; C2-C3-N6-C7 68°; C9-C10-O11-C12 -86°; hydrogen bond O5-H···O11 1.81 Å,0.0
2,C1-C2-C3-C4 37°; C2-C3-C4-O5 163°; C3-C4-O5-H23 50°; C2-C3-N6-C7 55°; C9-C10-O11-C12 -88°; hydrogen bond O5-H···O11 1.80 Å,3.0
3,C1-C2-C3-C4 -51°; C2-C3-C4-O5 -58°; C3-C4-O5-H23 -77°; C2-C3-N6-C7 -62°; C9-C10-O11-C12 58°; hydrogen bond O5-H···O11 1.98 Å,15.5
4,C1-C2-C3-C4 56°; C2-C3-C4-O5 56°; C3-C4-O5-H23 -71°; C2-C3-N6-C7 -37°; C9-C10-O11-C12 -81°,18.9
5,C1-C2-C3-C4 64°; C2-C3-C4-O5 57°; C3-C4-O5-H23 -173°; C2-C3-N6-C7 -56°; C9-C10-O11-C12 -76°,19.1

CC[C@](CO)(N1CCC[C@@H]1OC)P(C)C:

conformer,shape,relative energy (kJ/mol)
1,C1-C2-C3-C4 -66°; C2-C3-C4-O5 -178°; C3-C4-O5-H23 64°; C2-C3-N6-C7 -65°; C9-C10-O11-C12 83°; hydrogen bond O5-H···O11 1.93 Å,0.0
2,C1-C2-C3-C4 -56°; C2-C3-C4-O5 -54°; C3-C4-O5-H23 -31°; C2-C3-N6-C7 153°; C9-C10-O11-C12 84°; hydrogen bond O5-H···O11 1.90 Å,5.2
3,C1-C2-C3-C4 -57°; C2-C3-C4-O5 -54°; C3-C4-O5-H23 -38°; C2-C3-N6-C7 164°; C9-C10-O11-C12 84°; hydrogen bond O5-H···O11 1.84 Å,5.9
4,C1-C2-C3-C4 -177°; C2-C3-C4-O5 -49°; C3-C4-O5-H23 -52°; C2-C3-N6-C7 175°; C9-C10-O11-C12 82°; hydrogen bond O5-H···O11 1.81 Å,6.7
5,C1-C2-C3-C4 -66°; C2-C3-C4-O5 -178°; C3-C4-O5-H23 66°; C2-C3-N6-C7 -63°; C9-C10-O11-C12 76°; hydrogen bond O5-H···O11 1.95 Å,6.8